## Conformers, computed (isolated molecules, atoms numbered as in the SMILES, hydrogens last, from a machine-learned potential, ±0.4 kJ/mol)

### O=C(Nc1cccc2c1CCN2)[C@@H]1C[C@H]2SCO[C@@H]2N1

| conformer | shape | energy above the lowest (kJ/mol) |
| --- | --- | --- |
| 1 | O1-C2-N3-C4 1°; C2-N3-C4-C5 -8°; O1-C2-C13-C14 -63°; hydrogen bond N3-H···N20 2.05 Å | 0.00 |
| 2 | O1-C2-N3-C4 0°; C2-N3-C4-C5 2°; O1-C2-C13-C14 -64°; hydrogen bond N3-H···N20 2.06 Å | 0.63 |
| 3 | O1-C2-N3-C4 -6°; C2-N3-C4-C5 -130°; O1-C2-C13-C14 -69°; hydrogen bond N3-H···N20 2.10 Å | 5.33 |
| 4 | O1-C2-N3-C4 -4°; C2-N3-C4-C5 6°; O1-C2-C13-C14 91°; hydrogen bond N20-H···O1 2.15 Å | 20.31 |

### O=C(Nc1cccc2c1CCN2)[C@@H]1C[C@H]2SCO[C@H]2N1

| conformer | shape | energy above the lowest (kJ/mol) |
| --- | --- | --- |
| 1 | O1-C2-N3-C4 1°; C2-N3-C4-C5 2°; O1-C2-C13-C14 -83°; hydrogen bond N3-H···N20 2.13 Å | 0.00 |
| 2 | O1-C2-N3-C4 -7°; C2-N3-C4-C5 -130°; O1-C2-C13-C14 -74°; hydrogen bond N3-H···N20 2.11 Å | 5.54 |
| 3 | O1-C2-N3-C4 -2°; C2-N3-C4-C5 2°; O1-C2-C13-C14 108° | 8.79 |
| 4 | O1-C2-N3-C4 -2°; C2-N3-C4-C5 5°; O1-C2-C13-C14 105° | 12.92 |
| 5 | O1-C2-N3-C4 2°; C2-N3-C4-C5 -4°; O1-C2-C13-C14 147° | 15.17 |

### c1ccc2c3c(ccc2c1)OCN[C@@H]3CC[C@@H]1CCCNCC1

| conformer | shape | energy above the lowest (kJ/mol) |
| --- | --- | --- |
| 1 | N13-C14-C15-C16 -66°; C14-C15-C16-C17 -149°; C15-C16-C17-C18 -165° | 0.00 |
| 2 | N13-C14-C15-C16 -76°; C14-C15-C16-C17 169°; C15-C16-C17-C18 -175° | 3.02 |
| 3 | N13-C14-C15-C16 64°; C14-C15-C16-C17 69°; C15-C16-C17-C18 -162° | 4.44 |
| 4 | N13-C14-C15-C16 67°; C14-C15-C16-C17 -175°; C15-C16-C17-C18 -68° | 4.51 |
| 5 | N13-C14-C15-C16 -71°; C14-C15-C16-C17 -169°; C15-C16-C17-C18 -65° | 4.84 |

### O=C(O)c1cccc(S(=O)(=O)c2nnno2)c1

| conformer | shape | energy above the lowest (kJ/mol) |
| --- | --- | --- |
| 1 | O1-C2-O3-H18 0°; O1-C2-C4-C5 2°; C7-C8-S9-O10 -155°; C8-S9-C12-N13 0° | 0.00 |
| 2 | O1-C2-O3-H18 0°; O1-C2-C4-C5 179°; C7-C8-S9-O10 -156°; C8-S9-C12-N13 -4° | 1.15 |
| 3 | O1-C2-O3-H18 0°; O1-C2-C4-C5 1°; C7-C8-S9-O10 26°; C8-S9-C12-N13 95° | 2.91 |
| 4 | O1-C2-O3-H18 0°; O1-C2-C4-C5 2°; C7-C8-S9-O10 18°; C8-S9-C12-N13 -97° | 3.12 |
| 5 | O1-C2-O3-H18 0°; O1-C2-C4-C5 -179°; C7-C8-S9-O10 -161°; C8-S9-C12-N13 -79° | 4.40 |

### C[C@@H]1CCN[C@@H]1C(=O)Nc1[nH]nc2cccnc12

| conformer | shape | energy above the lowest (kJ/mol) |
| --- | --- | --- |
| 1 | N5-C6-C7-O8 163°; C6-C7-N9-C10 -178°; C7-N9-C10-N11 1°; hydrogen bond N11-H···O8 2.07 Å | 0.00 |
| 2 | N5-C6-C7-O8 171°; C6-C7-N9-C10 -177°; C7-N9-C10-N11 -3°; hydrogen bond N9-H···N5 2.14 Å; hydrogen bond N11-H···O8 2.08 Å | 1.09 |
| 3 | N5-C6-C7-O8 -32°; C6-C7-N9-C10 174°; C7-N9-C10-N11 4°; hydrogen bond N5-H···O8 2.21 Å; hydrogen bond N11-H···O8 2.10 Å | 14.88 |
| 4 | N5-C6-C7-O8 -20°; C6-C7-N9-C10 176°; C7-N9-C10-N11 1°; hydrogen bond N5-H···O8 2.21 Å; hydrogen bond N11-H···O8 2.10 Å | 15.17 |
| 5 | N5-C6-C7-O8 -162°; C6-C7-N9-C10 177°; C7-N9-C10-N11 1°; hydrogen bond N11-H···O8 2.09 Å | 15.33 |

### C=C(OC)[C@@H]1CCCC[C@@H]1/N=C(\C(C)=O)c1nnsn1

| conformer | shape | energy above the lowest (kJ/mol) |
| --- | --- | --- |
| 1 | C1-C2-O3-C4 2°; C1-C2-C5-C6 16°; C9-C10-N11-C12 124°; N11-C12-C13-C14 -82°; N11-C12-C16-N17 -15°; C2 on C5 equatorial; N11 on C10 axial | 0.00 |
| 2 | C1-C2-O3-C4 -6°; C1-C2-C5-C6 7°; C9-C10-N11-C12 120°; N11-C12-C13-C14 118°; N11-C12-C16-N17 172°; C2 on C5 equatorial; N11 on C10 axial | 1.54 |
| 3 | C1-C2-O3-C4 -6°; C1-C2-C5-C6 -110°; C9-C10-N11-C12 102°; N11-C12-C13-C14 100°; N11-C12-C16-N17 3°; C2 on C5 axial; N11 on C10 equatorial | 16.81 |
| 4 | C1-C2-O3-C4 3°; C1-C2-C5-C6 14°; C9-C10-N11-C12 126°; N11-C12-C13-C14 -84°; N11-C12-C16-N17 162° | 23.73 |